Conformers of O=[N+]([O-])[C@H]1CCC[C@H](CO)C1, calculated (gas phase, atoms numbered as in the SMILES, hydrogens last, machine-learned potential, ±0.4 kJ/mol)

conformer: shape | energy above the lowest (kJ/mol)
- 1: O1-N2-C4-C5 -140°; C7-C8-C9-O10 59°; C8-C9-O10-H22 67°; N2 on C4 axial; C9 on C8 equatorial | 0.0
- 2: O1-N2-C4-C5 -159°; C7-C8-C9-O10 61°; C8-C9-O10-H22 176°; N2 on C4 axial; C9 on C8 equatorial | 0.6
- 3: O1-N2-C4-C5 -63°; C7-C8-C9-O10 178°; C8-C9-O10-H22 -179°; N2 on C4 equatorial; C9 on C8 axial | 2.9
- 4: O1-N2-C4-C5 -60°; C7-C8-C9-O10 60°; C8-C9-O10-H22 179°; N2 on C4 equatorial; C9 on C8 axial | 3.2
- 5: O1-N2-C4-C5 -60°; C7-C8-C9-O10 -66°; C8-C9-O10-H22 -177°; N2 on C4 equatorial; C9 on C8 axial | 3.8